Reaction thermochemistry (calculated, gas phase, 298.15 K, ±3 kJ/mol):

reaction: type; ΔH (kJ/mol)
COCCCCC(N)=O + C -> CCC(N)=O + CCCOC: exchange of groups with methane; 13.9
COCCCCC(N)=O + C -> CC(N)=O + CCCCOC: exchange of groups with methane; 14.3
COCCCCCO + ClCl -> COCCC(Cl)CCO + Cl: chlorination of a saturated carbon; -137.3
COCCCCCO + C -> CCCCCOC + CO: exchange of groups with methane; 24.0